**Computed effects of one substituent (isolated molecules, 298.15 K, from a machine-learned potential, ±2 kJ/mol)**

Bond dissociation enthalpy

substituent: molecule | product | bond dissociation enthalpy (kJ/mol)
vinyl: C=CCSCCO | [CH2]C=C + OCC[S] | 247
ethynyl: C#CCSCCO | C#C[CH2] + OCC[S] | 259
phenyl: OCCSCc1ccccc1 | OCC[S] + [CH2]c1ccccc1 | 263
cyano: N#CCSCCO | [CH2]C#N + OCC[S] | 271
dimethylamino: CN(C)CSCCO | [CH2]N(C)C + OCC[S] | 280
formyl: O=CCSCCO | [CH2]C=O + OCC[S] | 281
methylthio: CSCSCCO | [CH2]SC + OCC[S] | 282
mercapto: OCCSCS | OCC[S] + [CH2]S | 283
acetamido: CC(=O)NCSCCO | [CH2]NC(C)=O + OCC[S] | 289
carboxy: O=C(O)CSCCO | [CH2]C(=O)O + OCC[S] | 290
acetyl: CC(=O)CSCCO | [CH2]C(C)=O + OCC[S] | 290
methoxycarbonyl: COC(=O)CSCCO | [CH2]C(=O)OC + OCC[S] | 293
amino: NCSCCO | [CH2]N + OCC[S] | 293
chloro: OCCSCCl | OCC[S] + [CH2]Cl | 297
cyclopropyl: OCCSCC1CC1 | OCC[S] + [CH2]C1CC1 | 299
carbamoyl: NC(=O)CSCCO | [CH2]C(N)=O + OCC[S] | 301
bromo: OCCSCBr | OCC[S] + [CH2]Br | 303
nitro: O=[N+]([O-])CSCCO | [CH2][N+](=O)[O-] + OCC[S] | 303
carboxymethyl: O=C(O)CCSCCO | [CH2]CC(=O)O + OCC[S] | 306
acetoxy: CC(=O)OCSCCO | [CH2]OC(C)=O + OCC[S] | 306
methyl: CCSCCO | [CH2]C + OCC[S] | 306
cyclobutyl: OCCSCC1CCC1 | OCC[S] + [CH2]C1CCC1 | 307
hydroxy: OCCSCO | OCC[S] + [CH2]O | 307
methoxy: COCSCCO | [CH2]OC + OCC[S] | 307
ethyl: CCCSCCO | [CH2]CC + OCC[S] | 308
H: CSCCO | [CH3] + OCC[S] | 309
trifluoromethyl: OCCSCC(F)(F)F | OCC[S] + [CH2]C(F)(F)F | 309
isopropyl: CC(C)CSCCO | [CH2]C(C)C + OCC[S] | 309
tert-butyl: CC(C)(C)CSCCO | [CH2]C(C)(C)C + OCC[S] | 311
aminomethyl: NCCSCCO | [CH2]CN + OCC[S] | 312
benzyl: OCCSCCc1ccccc1 | OCC[S] + [CH2]Cc1ccccc1 | 313
hydroxymethyl: OCCSCCO | [CH2]CO + OCC[S] | 315
fluoro: OCCSCF | OCC[S] + [CH2]F | 318
methylsulfonyl: CS(=O)(=O)CSCCO | [CH2]S(C)(=O)=O + OCC[S] | 325

Deprotonation enthalpy

substituent: molecule | product | deprotonation enthalpy (kJ/mol)
nitro: CN(C[N+](=O)[O-])C(=O)CCl | CN([CH-][N+](=O)[O-])C(=O)CCl | 1419
formyl: CN(CC=O)C(=O)CCl | CN([CH-]C=O)C(=O)CCl | 1431
acetyl: CC(=O)CN(C)C(=O)CCl | CC(=O)[CH-]N(C)C(=O)CCl | 1446
carboxy: CN(CC(=O)O)C(=O)CCl | CN([CH-]C(=O)O)C(=O)CCl | 1461
methylsulfonyl: CN(CS(C)(=O)=O)C(=O)CCl | CN([CH-]S(C)(=O)=O)C(=O)CCl | 1466
methoxycarbonyl: COC(=O)CN(C)C(=O)CCl | COC(=O)[CH-]N(C)C(=O)CCl | 1468
cyano: CN(CC#N)C(=O)CCl | CN([CH-]C#N)C(=O)CCl | 1469
carbamoyl: CN(CC(N)=O)C(=O)CCl | CN([CH-]C(N)=O)C(=O)CCl | 1491

Proton affinity

substituent: molecule | product | proton affinity (kJ/mol)
nitro: CC(=O)c1cccc(C(=O)OC[N+](=O)[O-])c1 | CC(=O)c1cccc(C(=[OH+])OC[N+](=O)[O-])c1 | 803
cyano: CC(=O)c1cccc(C(=O)OCC#N)c1 | CC(=O)c1cccc(C(=[OH+])OCC#N)c1 | 804
trifluoromethyl: CC(=O)c1cccc(C(=O)OCC(F)(F)F)c1 | CC(=O)c1cccc(C(=[OH+])OCC(F)(F)F)c1 | 811
fluoro: CC(=O)c1cccc(C(=O)OCF)c1 | CC(=O)c1cccc(C(=[OH+])OCF)c1 | 817
chloro: CC(=O)c1cccc(C(=O)OCCl)c1 | CC(=O)c1cccc(C(=[OH+])OCCl)c1 | 820
bromo: CC(=O)c1cccc(C(=O)OCBr)c1 | CC(=O)c1cccc(C(=[OH+])OCBr)c1 | 821
mercapto: CC(=O)c1cccc(C(=O)OCS)c1 | CC(=O)c1cccc(C(=[OH+])OCS)c1 | 831
ethynyl: C#CCOC(=O)c1cccc(C(C)=O)c1 | C#CCOC(=[OH+])c1cccc(C(C)=O)c1 | 840
hydroxy: CC(=O)c1cccc(C(=O)OCO)c1 | CC(=O)c1cccc(C(=[OH+])OCO)c1 | 841
H: COC(=O)c1cccc(C(C)=O)c1 | COC(=[OH+])c1cccc(C(C)=O)c1 | 842
formyl: CC(=O)c1cccc(C(=O)OCC=O)c1 | CC(=O)c1cccc(C(=[OH+])OCC=O)c1 | 844
methylsulfonyl: CC(=O)c1cccc(C(=O)OCS(C)(=O)=O)c1 | CC(=O)c1cccc(C(=[OH+])OCS(C)(=O)=O)c1 | 845
carboxy: CC(=O)c1cccc(C(=O)OCC(=O)O)c1 | CC(=O)c1cccc(C(=[OH+])OCC(=O)O)c1 | 852
vinyl: C=CCOC(=O)c1cccc(C(C)=O)c1 | C=CCOC(=[OH+])c1cccc(C(C)=O)c1 | 852
methyl: CCOC(=O)c1cccc(C(C)=O)c1 | CCOC(=[OH+])c1cccc(C(C)=O)c1 | 852
acetamido: CC(=O)NCOC(=O)c1cccc(C(C)=O)c1 | CC(=O)NCOC(=[OH+])c1cccc(C(C)=O)c1 | 855
ethyl: CCCOC(=O)c1cccc(C(C)=O)c1 | CCCOC(=[OH+])c1cccc(C(C)=O)c1 | 855
hydroxymethyl: CC(=O)c1cccc(C(=O)OCCO)c1 | CC(=O)c1cccc(C(=[OH+])OCCO)c1 | 855
isopropyl: CC(=O)c1cccc(C(=O)OCC(C)C)c1 | CC(=O)c1cccc(C(=[OH+])OCC(C)C)c1 | 857
cyclopropyl: CC(=O)c1cccc(C(=O)OCC2CC2)c1 | CC(=O)c1cccc(C(=[OH+])OCC2CC2)c1 | 858
tert-butyl: CC(=O)c1cccc(C(=O)OCC(C)(C)C)c1 | CC(=O)c1cccc(C(=[OH+])OCC(C)(C)C)c1 | 858
methylthio: CSCOC(=O)c1cccc(C(C)=O)c1 | CSCOC(=[OH+])c1cccc(C(C)=O)c1 | 859
acetyl: CC(=O)COC(=O)c1cccc(C(C)=O)c1 | CC(=O)COC(=[OH+])c1cccc(C(C)=O)c1 | 860
methoxy: COCOC(=O)c1cccc(C(C)=O)c1 | COCOC(=[OH+])c1cccc(C(C)=O)c1 | 864
amino: CC(=O)c1cccc(C(=O)OCN)c1 | CC(=O)c1cccc(C(=[OH+])OCN)c1 | 867
aminomethyl: CC(=O)c1cccc(C(=O)OCCN)c1 | CC(=O)c1cccc(C(=[OH+])OCCN)c1 | 867
methoxycarbonyl: COC(=O)COC(=O)c1cccc(C(C)=O)c1 | COC(=O)COC(=[OH+])c1cccc(C(C)=O)c1 | 869
acetoxy: CC(=O)OCOC(=O)c1cccc(C(C)=O)c1 | CC(=O)OCOC(=[OH+])c1cccc(C(C)=O)c1 | 872